**Bond lengths and angles (computed, gas phase, atoms numbered as in the SMILES, hydrogens last)**

**OCCO[C@H]1CCC[C@H]2CCC[C@@H]21**

bond: length (Å)
O1-C2: 1.414
C2-C3: 1.508
C3-O4: 1.414
O4-C5: 1.422
C5-C6: 1.528
C6-C7: 1.530
C7-C8: 1.529
C8-C9: 1.516
C9-C10: 1.525
C10-C11: 1.548
C11-C12: 1.550
C12-C13: 1.524
C13-C5: 1.509
C13-C9: 1.527

angle: value (degrees)
O1-C2-C3: 111.1
C2-C3-O4: 106.5
C3-O4-C5: 114.3
O4-C5-C6: 112.2
O4-C5-C13: 108.1
C6-C5-C13: 109.4
C5-C6-C7: 111.9
C6-C7-C8: 112.0
C7-C8-C9: 109.2
C8-C9-C10: 118.7
C8-C9-C13: 111.5
C10-C9-C13: 102.2
C9-C10-C11: 104.4
C10-C11-C12: 106.1

**OCCO[C@H]1CCC[C@@H]2CCC[C@@H]21**

bond: length (Å)
O1-C2: 1.413
C2-C3: 1.509
C3-O4: 1.414
O4-C5: 1.427
C5-C6: 1.525
C6-C7: 1.524
C7-C8: 1.524
C8-C9: 1.528
C9-C10: 1.528
C10-C11: 1.540
C11-C12: 1.548
C12-C13: 1.539
C13-C5: 1.519
C13-C9: 1.535

angle: value (degrees)
O1-C2-C3: 111.2
C2-C3-O4: 106.5
C3-O4-C5: 114.6
O4-C5-C6: 111.3
O4-C5-C13: 105.7
C6-C5-C13: 112.2
C5-C6-C7: 111.2
C6-C7-C8: 110.0
C7-C8-C9: 111.6
C8-C9-C10: 112.0
C8-C9-C13: 111.7
C10-C9-C13: 101.8
C9-C10-C11: 104.6
C10-C11-C12: 105.7

**OCCO/C=C/c1cccc2cncc(NO)c12**

bond: length (Å)
O1-C2: 1.412
C2-C3: 1.507
C3-O4: 1.423
O4-C5: 1.352
C5=C6: 1.340
C6-C7: 1.477
C7:C8: 1.382
C8:C9: 1.407
C9:C10: 1.368
C10:C11: 1.413
C11:C12: 1.418
C12:N13: 1.307
N13:C14: 1.357
C14:C15: 1.376
C15-N16: 1.417
N16-O17: 1.424
C15:C18: 1.432
C18:C7: 1.434
C18:C11: 1.418

angle: value (degrees)
O1-C2-C3: 111.7
C2-C3-O4: 106.4
C3-O4-C5: 116.6
O4-C5-C6: 127.2
C5-C6-C7: 121.2
C6-C7-C8: 118.2
C6-C7-C18: 123.1
C8-C7-C18: 118.7
C7-C8-C9: 122.5
C8-C9-C10: 119.5
C9-C10-C11: 120.1
C10-C11-C12: 119.9
C10-C11-C18: 120.8
C12-C11-C18: 119.3

**OCCO/C=C\c1cccc2cncc(NO)c12**

bond: length (Å)
O1-C2: 1.416
C2-C3: 1.508
C3-O4: 1.423
O4-C5: 1.352
C5=C6: 1.339
C6-C7: 1.482
C7:C8: 1.381
C8:C9: 1.406
C9:C10: 1.368
C10:C11: 1.412
C11:C12: 1.418
C12:N13: 1.308
N13:C14: 1.357
C14:C15: 1.377
C15-N16: 1.410
N16-O17: 1.429
C15:C18: 1.433
C18:C7: 1.432
C18:C11: 1.419

angle: value (degrees)
O1-C2-C3: 109.3
C2-C3-O4: 111.1
C3-O4-C5: 116.2
O4-C5-C6: 121.4
C5-C6-C7: 123.4
C6-C7-C8: 116.3
C6-C7-C18: 124.8
C8-C7-C18: 118.7
C7-C8-C9: 122.5
C8-C9-C10: 119.4
C9-C10-C11: 120.1
C10-C11-C12: 119.8
C10-C11-C18: 120.8
C12-C11-C18: 119.4

**OCCOC[C@H]1C[C@@H]2CCCC[C@@H]2C1**

bond: length (Å)
O1-C2: 1.414
C2-C3: 1.507
C3-O4: 1.412
O4-C5: 1.415
C5-C6: 1.514
C6-C7: 1.546
C7-C8: 1.528
C8-C9: 1.528
C9-C10: 1.524
C10-C11: 1.525
C11-C12: 1.526
C12-C13: 1.526
C13-C14: 1.535
C14-C6: 1.548
C13-C8: 1.536

angle: value (degrees)
O1-C2-C3: 111.3
C2-C3-O4: 106.9
C3-O4-C5: 112.6
O4-C5-C6: 109.2
C5-C6-C7: 112.5
C5-C6-C14: 112.9
C7-C6-C14: 105.6
C6-C7-C8: 105.2
C7-C8-C9: 112.1
C7-C8-C13: 102.3
C9-C8-C13: 111.7
C8-C9-C10: 111.7
C9-C10-C11: 110.5
C10-C11-C12: 110.9

**OCCOCC[C@H]1CCC[C@@H]1OC1CCC1**

bond: length (Å)
O1-C2: 1.409
C2-C3: 1.510
C3-O4: 1.411
O4-C5: 1.409
C5-C6: 1.514
C6-C7: 1.533
C7-C8: 1.527
C8-C9: 1.530
C9-C10: 1.544
C10-C11: 1.542
C11-O12: 1.416
O12-C13: 1.418
C13-C14: 1.547
C14-C15: 1.546
C15-C16: 1.546
C11-C7: 1.526
C16-C13: 1.536

angle: value (degrees)
O1-C2-C3: 111.1
C2-C3-O4: 106.1
C3-O4-C5: 115.2
O4-C5-C6: 107.9
C5-C6-C7: 113.1
C6-C7-C8: 114.5
C6-C7-C11: 115.6
C8-C7-C11: 101.6
C7-C8-C9: 103.9
C8-C9-C10: 104.8
C9-C10-C11: 105.7
C10-C11-O12: 113.3
C10-C11-C7: 105.6
O12-C11-C7: 111.0